Conformers (calculated, isolated molecules, atoms numbered as in the SMILES, hydrogens last, ±0.004 eV)

**N#C/C=C/C=N\Cc1ccccc1**

conformer	shape	energy above the lowest (eV)
1	C3-C4-C5-N6 -180°; C5-N6-C7-C8 -80°; N6-C7-C8-C9 136°	0.000
2	C3-C4-C5-N6 -179°; C5-N6-C7-C8 -78°; N6-C7-C8-C9 143°	0.002
3	C3-C4-C5-N6 -178°; C5-N6-C7-C8 -77°; N6-C7-C8-C9 -26°	0.006
4	C3-C4-C5-N6 -180°; C5-N6-C7-C8 169°; N6-C7-C8-C9 -157°	0.015
5	C3-C4-C5-N6 -180°; C5-N6-C7-C8 -180°; N6-C7-C8-C9 -89°	0.048

**CN(C)c1ccccc1/N=C/OC(=O)c1cccc(N)c1**

conformer	shape	energy above the lowest (eV)
1	C1-N2-C4-C5 -114°; C8-C9-N10-C11 -114°; N10-C11-O12-C13 -175°; C11-O12-C13-O14 4°; O12-C13-C15-C16 2°	0.000
2	C1-N2-C4-C5 114°; C8-C9-N10-C11 114°; N10-C11-O12-C13 175°; C11-O12-C13-O14 -4°; O12-C13-C15-C16 179°	0.002
3	C1-N2-C4-C5 -15°; C8-C9-N10-C11 116°; N10-C11-O12-C13 179°; C11-O12-C13-O14 1°; O12-C13-C15-C16 -180°	0.003

**CN(C)c1ccccc1/N=C\OC(=O)c1cccc(N)c1**

conformer	shape	energy above the lowest (eV)
1	C1-N2-C4-C5 -115°; C8-C9-N10-C11 -112°; N10-C11-O12-C13 -164°; C11-O12-C13-O14 -11°; O12-C13-C15-C16 175°	0.000
2	C1-N2-C4-C5 -16°; C8-C9-N10-C11 112°; N10-C11-O12-C13 161°; C11-O12-C13-O14 7°; O12-C13-C15-C16 -177°	0.014
3	C1-N2-C4-C5 -115°; C8-C9-N10-C11 -113°; N10-C11-O12-C13 -149°; C11-O12-C13-O14 -12°; O12-C13-C15-C16 175°	0.014
4	C1-N2-C4-C5 16°; C8-C9-N10-C11 -112°; N10-C11-O12-C13 -170°; C11-O12-C13-O14 -6°; O12-C13-C15-C16 -5°	0.024
5	C1-N2-C4-C5 17°; C8-C9-N10-C11 -116°; N10-C11-O12-C13 -154°; C11-O12-C13-O14 -6°; O12-C13-C15-C16 -5°	0.026

**CC(=O)C[C@H]1C[C@H]1/C=C/Cl**

conformer	shape	energy above the lowest (eV)
1	C1-C2-C4-C5 -179°; C2-C4-C5-C6 -151°; C6-C7-C8-C9 -23°	0.000
2	C1-C2-C4-C5 160°; C2-C4-C5-C6 -147°; C6-C7-C8-C9 162°	0.027
3	C1-C2-C4-C5 -174°; C2-C4-C5-C6 85°; C6-C7-C8-C9 -23°	0.037
4	C1-C2-C4-C5 -87°; C2-C4-C5-C6 87°; C6-C7-C8-C9 -22°	0.063

**CC(=O)C[C@H]1C[C@H]1/C=C\Cl**

conformer	shape	energy above the lowest (eV)
1	C1-C2-C4-C5 -35°; C2-C4-C5-C6 -136°; C6-C7-C8-C9 -161°	0.000
2	C1-C2-C4-C5 -176°; C2-C4-C5-C6 92°; C6-C7-C8-C9 -158°	0.021
3	C1-C2-C4-C5 164°; C2-C4-C5-C6 -157°; C6-C7-C8-C9 -155°	0.022
4	C1-C2-C4-C5 -175°; C2-C4-C5-C6 -151°; C6-C7-C8-C9 -49°	0.054
5	C1-C2-C4-C5 -83°; C2-C4-C5-C6 -155°; C6-C7-C8-C9 -64°	0.080

**NCC(O)(O)C(F)(F)F**

conformer	shape	energy above the lowest (eV)
1	H10-N1-C2-C3 79°; N1-C2-C3-O4 48°; C2-C3-O4-H14 -33°; C2-C3-O5-H15 165°; C2-C3-C6-F7 -64°; hydrogen bond O4-H···N1 2.05 Å	0.000
2	H10-N1-C2-C3 -86°; N1-C2-C3-O4 -158°; C2-C3-O4-H14 172°; C2-C3-O5-H15 21°; C2-C3-C6-F7 179°; hydrogen bond O5-H···N1 1.99 Å	0.072
3	H10-N1-C2-C3 -52°; N1-C2-C3-O4 67°; C2-C3-O4-H14 -175°; C2-C3-O5-H15 53°; C2-C3-C6-F7 -55°	0.177